**Isomers (computed, gas phase, 298.15 K)**

**C7H16NOPS (±2 kJ/mol)**

{"isomer": "CSCN(C)C(=O)CP(C)C", "delta_h_relative_to_the_lowest_isomer_listed_kj_per_mol": 0}
{"isomer": "C[P@@](CO)[C@@]1(C)CCNCS1", "delta_h_relative_to_the_lowest_isomer_listed_kj_per_mol": 60}
{"isomer": "CS[C@@]1(P(C)C)CCOCN1", "delta_h_relative_to_the_lowest_isomer_listed_kj_per_mol": 69}
{"isomer": "CN(C)COC(=S)CP(C)C", "delta_h_relative_to_the_lowest_isomer_listed_kj_per_mol": 78}
{"isomer": "CO/C(CSC)=N/CP(C)C", "delta_h_relative_to_the_lowest_isomer_listed_kj_per_mol": 82}
{"isomer": "CN(C)CC(=S)OCP(C)C", "delta_h_relative_to_the_lowest_isomer_listed_kj_per_mol": 119}
{"isomer": "CN(/C=C/[S@@](C)=O)CP(C)C", "delta_h_relative_to_the_lowest_isomer_listed_kj_per_mol": 172}

**C7H10O3S (±0.9 kJ/mol)**

{"isomer": "CC(=O)[C@@H](C=O)/C=C/[S@@](C)=O", "delta_h_relative_to_the_lowest_isomer_listed_kj_per_mol": 0}
{"isomer": "CC(=O)[C@@H](C=O)/C=C\\[S@](C)=O", "delta_h_relative_to_the_lowest_isomer_listed_kj_per_mol": 0}
{"isomer": "CC(=O)[C@@H](C=O)/C=C/[S@](C)=O", "delta_h_relative_to_the_lowest_isomer_listed_kj_per_mol": 1}
{"isomer": "CC(=O)[C@@H](C=O)/C=C\\[S@@](C)=O", "delta_h_relative_to_the_lowest_isomer_listed_kj_per_mol": 2}

**C15H19N5O2SSi (±1.4 kJ/mol)**

{"isomer": "CO[C@@H](Sc1c(/C=N\\O)cccc1[Si](C)(C)CC#N)n1cncn1", "delta_h_relative_to_the_lowest_isomer_listed_kj_per_mol": 0}
{"isomer": "CO[C@@H](Sc1c(/C=N/O)cccc1[Si](C)(C)CC#N)n1cncn1", "delta_h_relative_to_the_lowest_isomer_listed_kj_per_mol": 1}